## Reaction enthalpies from bond strengths (calculated, isolated molecules, 298.15 K, bond dissociation enthalpies in kcal/mol, ±0.5 kcal/mol)

CSc1cccnc1C(=O)O + O -> CSc1cccnc1C(=O)OO + [H][H]; broken O-H in CSc1cccnc1C(=O)O 105.7, O-H in O 118.6; formed O-O in CSc1cccnc1C(=O)OO 39.1, H-H in [H][H] 104.1; ΔH 224.3 - 143.2 = 81.1 kcal/mol